**Electron affinities of radicals (calculated, isolated molecules, 298.15 K, ±0.5 kcal/mol)**

| radical | anion | electron affinity (kcal/mol) |
| --- | --- | --- |
| [NH]N1CCOC(c2ccccc2)C1 | [NH-]N1CCOC(c2ccccc2)C1 | 9.8 |
| O=C1CCC(Cl)C[C]1C1CC1 | O=C1CCC(Cl)C[C-]1C1CC1 | 41.7 |
| O=C1[CH]CC(Cl)CC1C1CC1 | O=C1[CH-]CC(Cl)CC1C1CC1 | 47.9 |